Calculated conformers (isolated molecules, atoms numbered as in the SMILES, hydrogens last, ±0.4 kJ/mol):

CS[C@@H](CC[C@H](O)n1cnnn1)[C@@]1(C(F)(F)F)CCCCO1

conformer: shape, relative energy (kJ/mol)
1: C1-S2-C3-C4 84°; S2-C3-C4-C5 -171°; C3-C4-C5-C6 54°; C4-C5-C6-O7 172°; C5-C6-O7-H32 167°; C3 on C13 equatorial; C14 on C13 axial, 0.0
2: C1-S2-C3-C4 81°; S2-C3-C4-C5 -169°; C3-C4-C5-C6 171°; C4-C5-C6-O7 -65°; C5-C6-O7-H32 177°; C3 on C13 axial; C14 on C13 equatorial, 11.7
3: C1-S2-C3-C4 -40°; S2-C3-C4-C5 -65°; C3-C4-C5-C6 172°; C4-C5-C6-O7 -67°; C5-C6-O7-H32 172°, 13.8
4: C1-S2-C3-C4 141°; S2-C3-C4-C5 47°; C3-C4-C5-C6 167°; C4-C5-C6-O7 54°; C5-C6-O7-H32 -39°; C3 on C13 equatorial; C14 on C13 axial, 14.1
5: C1-S2-C3-C4 126°; S2-C3-C4-C5 -72°; C3-C4-C5-C6 180°; C4-C5-C6-O7 -64°; C5-C6-O7-H32 171°, 19.9

O=C(O)CC(=O)[C@@H](O)C(F)F

1: O1-C2-O3-H12 0°; O1-C2-C4-C5 -5°; C2-C4-C5-O6 125°; C4-C5-C7-O8 -176°; C5-C7-O8-H16 1°; hydrogen bond O8-H···O6 1.98 Å, 0.0
2: O1-C2-O3-H12 0°; O1-C2-C4-C5 0°; C2-C4-C5-O6 -92°; C4-C5-C7-O8 -177°; C5-C7-O8-H16 -3°; hydrogen bond O8-H···O6 1.97 Å, 5.0
3: O1-C2-O3-H12 -1°; O1-C2-C4-C5 -37°; C2-C4-C5-O6 -97°; C4-C5-C7-O8 -21°; C5-C7-O8-H16 -50°; hydrogen bond O8-H···O1 1.91 Å, 7.1
4: O1-C2-O3-H12 0°; O1-C2-C4-C5 160°; C2-C4-C5-O6 121°; C4-C5-C7-O8 -177°; C5-C7-O8-H16 1°; hydrogen bond O8-H···O6 1.97 Å, 7.3
5: O1-C2-O3-H12 -1°; O1-C2-C4-C5 -5°; C2-C4-C5-O6 -120°; C4-C5-C7-O8 -86°; C5-C7-O8-H16 47°; hydrogen bond O8-H···O1 1.85 Å, 13.7

CC(=O)c1cnnn1C

1: C1-C2-C4-C5 0°, 0.0
2: C1-C2-C4-C5 179°, 19.8